# Reaction thermochemistry, computed (isolated molecules, 298.15 K, ±3 kJ/mol)

reaction: reaction enthalpy (kJ/mol) | Gibbs energy of reaction (kJ/mol) | log10 K
FC(F)(F)c1coc(Cl)n1 + nitric acid (O[N+](=O)[O-]) ⇌ O=[N+]([O-])c1oc(Cl)nc1C(F)(F)F + water (O): -63.8 | -57.1 | 10.0
FC(F)(F)c1coc(Cl)n1 + methane (C) ⇌ Cc1coc(Cl)n1 + fluoroform (FC(F)F): 1.0 | -6.4 | 1.1
FC(F)(F)c1coc(Cl)n1 + chlorine (ClCl) ⇌ FC(F)(F)c1nc(Cl)oc1Cl + hydrogen chloride (Cl): -96.3 | -93.6 | 16.4
FC(F)(F)c1cocn1 + methane (C) ⇌ Cc1cocn1 + fluoroform (FC(F)F): 5.7 | -1.4 | 0.2
FC(F)(F)c1cocn1 + nitric acid (O[N+](=O)[O-]) ⇌ O=[N+]([O-])c1nc(C(F)(F)F)co1 + water (O): -69.5 | -64.1 | 11.2
FC(F)(F)c1cocn1 + nitric acid (O[N+](=O)[O-]) ⇌ O=[N+]([O-])c1ocnc1C(F)(F)F + water (O): -66.7 | -59.7 | 10.5
FC(F)(F)c1cocn1 + chlorine (ClCl) ⇌ FC(F)(F)c1ncoc1Cl + hydrogen chloride (Cl): -93.8 | -90.9 | 15.9
FC(F)(F)c1nc(C2CC2)co1 + chlorine (ClCl) ⇌ FC(F)(F)c1nc(C2(Cl)CC2)co1 + hydrogen chloride (Cl): -127.4 | -123.3 | 21.6
FC(F)(F)c1nc(C2CC2)co1 + nitric acid (O[N+](=O)[O-]) ⇌ O=[N+]([O-])c1oc(C(F)(F)F)nc1C1CC1 + water (O): -101.9 | -95.5 | 16.7
FC(F)(F)c1nc(C2CC2)co1 + chlorine (ClCl) ⇌ FC(F)(F)c1nc(C2CC2)c(Cl)o1 + hydrogen chloride (Cl): -114.9 | -112.8 | 19.8
FC(F)(F)c1nc(C2CC2)co1 + hydrogen ([H][H]) ⇌ CCCc1coc(C(F)(F)F)n1: -157.3 | -124.3 | 21.8